Effects of one substituent (calculated, gas phase, 298.15 K, from a machine-learned potential, ±0.02 eV)

Bond dissociation enthalpy:

substituent: molecule | product | bond dissociation enthalpy (eV)
- 2-thienyl: O=NOCc1cccs1 | O=NO[CH]c1cccs1 + [H] | 3.615
- isopropenyl: C=C(C)CON=O | C=C(C)[CH]ON=O + [H] | 3.661
- phenyl: O=NOCc1ccccc1 | O=NO[CH]c1ccccc1 + [H] | 3.677
- 4-fluorophenyl: O=NOCc1ccc(F)cc1 | O=NO[CH]c1ccc(F)cc1 + [H] | 3.688
- silyl: O=NOC[SiH3] | O=NO[CH][SiH3] + [H] | 3.954
- dimethylphosphino: CP(C)CON=O | CP(C)[CH]ON=O + [H] | 4.058
- oxiranyl: O=NOCC1CO1 | O=NO[CH]C1CO1 + [H] | 4.107
- cyclobutyl: O=NOCC1CCC1 | O=NO[CH]C1CCC1 + [H] | 4.139

- methyl: COC(=O)c1nc(C)cs1 | COC(=O)c1nc(C)[c]s1 + [H] | 5.126
- acetoxy: COC(=O)c1nc(OC(C)=O)cs1 | COC(=O)c1nc(OC(C)=O)[c]s1 + [H] | 5.141
- hydroxymethyl: COC(=O)c1nc(CO)cs1 | COC(=O)c1nc(CO)[c]s1 + [H] | 5.148
- mercapto: COC(=O)c1nc(S)cs1 | COC(=O)c1nc(S)[c]s1 + [H] | 5.170
- methoxy: COC(=O)c1nc(OC)cs1 | COC(=O)c1nc(OC)[c]s1 + [H] | 5.204
- acetyl: COC(=O)c1nc(C(C)=O)cs1 | COC(=O)c1nc(C(C)=O)[c]s1 + [H] | 5.206
- formyl: COC(=O)c1nc(C=O)cs1 | COC(=O)c1nc(C=O)[c]s1 + [H] | 5.206
- nitro: COC(=O)c1nc([N+](=O)[O-])cs1 | COC(=O)c1nc([N+](=O)[O-])[c]s1 + [H] | 5.240

Deprotonation enthalpy:

substituent: molecule | product | deprotonation enthalpy (eV)
- fluoro: O=C(O)CNC(=O)NCF | O=C(O)C[N-]C(=O)NCF | 14.510
- mercapto: O=C(O)CNC(=O)NCS | O=C(O)C[N-]C(=O)NCS | 14.522
- hydroxymethyl: O=C(O)CNC(=O)NCCO | O=C(O)C[N-]C(=O)NCCO | 14.561
- formyl: O=CCNC(=O)NCC(=O)O | O=CCNC(=O)[N-]CC(=O)O | 14.570
- phenyl: O=C(O)CNC(=O)NCc1ccccc1 | O=C(O)C[N-]C(=O)NCc1ccccc1 | 14.642
- vinyl: C=CCNC(=O)NCC(=O)O | C=CCNC(=O)[N-]CC(=O)O | 14.679
- isopropyl: CC(C)CNC(=O)NCC(=O)O | CC(C)CNC(=O)[N-]CC(=O)O | 14.718
- aminomethyl: NCCNC(=O)NCC(=O)O | NCCNC(=O)[N-]CC(=O)O | 14.752